Calculated heats of reaction (isolated molecules, 298.15 K, from a machine-learned potential, ±4 kJ/mol)

reaction,heat of reaction (kJ/mol)
O=C(O)CC(=O)c1cccc(C(F)(F)F)c1 + chlorine (ClCl) -> O=C(O)CC(=O)c1cc(C(F)(F)F)ccc1Cl + hydrogen chloride (Cl),-104.8